## Molecules in contact (calculated, gas phase, best geometry found, against the relaxed molecules far apart, from a machine-learned potential, ±0.1 kcal/mol)

{"pair": "O=C(O)[C@@H]1CO1 with CF (fluoromethane)", "binding_energy_kcal_per_mol": 6.8}
{"pair": "[SiH3]c1cnco1 with Fc1ccccc1 (fluorobenzene)", "binding_energy_kcal_per_mol": 3.4}
{"pair": "C=C/C=N/C=C with CCl (chloromethane)", "binding_energy_kcal_per_mol": 3.8}
{"pair": "CCl (chloromethane) with CBr (bromomethane)", "binding_energy_kcal_per_mol": 2.7}
{"pair": "Cl[C@@H]1CO1 with CS (methanethiol)", "binding_energy_kcal_per_mol": 3.8}
{"pair": "NC/C=C/CS with Nc1ccccc1 (aniline)", "binding_energy_kcal_per_mol": 7.1}
{"pair": "c1ccc2ccccc2c1 (naphthalene) with C=CC=O (acrolein)", "binding_energy_kcal_per_mol": 4.9}
{"pair": "C=NC(=O)CC with c1cc[nH]c1 (pyrrole)", "binding_energy_kcal_per_mol": 7.4}